**Enthalpies of isomers (calculated, isolated molecules, 298.15 K)**

**C18H24N2O2S (±1.4 kJ/mol)**

isomer,enthalpy above the lowest of these (kJ/mol)
C#C[C@@H]1CC[C@@H](/N=C/c2ccc(C)cc2)C[C@H]1NCS(C)(=O)=O,0.0
C#C[C@@H]1CC[C@@H](/N=C/c2ccc(C)cc2)C[C@@H]1NCS(C)(=O)=O,6.8
C#C[C@@H]1CC[C@@H](/N=C\c2ccc(C)cc2)C[C@@H]1NCS(C)(=O)=O,20.4
C#C[C@@H]1CC[C@@H](/N=C\c2ccc(C)cc2)C[C@H]1NCS(C)(=O)=O,32.2

**C15H21N5O3 (±4 kJ/mol)**

isomer,enthalpy above the lowest of these (kJ/mol)
Cc1c(N(C)C)ncc(O)c1/C(O)=C(/c1nnno1)C(C)(C)C,0.0
COC(=O)[C@@]12CC[C@@H]1CCC[C@H]2/C(C)=N/c1cnnn1/C=N/O,71.9

**C8H11N3O (±0.9 kJ/mol)**

isomer,enthalpy above the lowest of these (kJ/mol)
C1C[C@@H]2c3n[nH]nc3C[C@@H]2CO1,0.0
C1C[C@@H]2c3n[nH]nc3C[C@H]2CO1,12.8